**Isomers, calculated (isolated molecules, 298.15 K)**

C7H14S2 (±0.008 eV):

{"isomer": "CS[C@H]1CC[C@@H](SC)C1", "relative_enthalpy_ev": 0.018}
{"isomer": "CS[C@H]1CC[C@H](SC)C1", "relative_enthalpy_ev": 0.000}

C4H8ClNOS (±0.008 eV):

{"isomer": "C[S@](=O)C/N=C\\CCl", "relative_enthalpy_ev": 0.094}
{"isomer": "C[S@](=O)C/N=C/CCl", "relative_enthalpy_ev": 0.000}

C17H22N2S (±0.013 eV):

{"isomer": "C(#C[C@H]1CSCC[C@H]2CCCN[C@H]2C1)c1cccnc1", "relative_enthalpy_ev": 0.289}
{"isomer": "C(#C[C@H]1CSCC[C@@H]2CCCN[C@@H]2C1)c1cccnc1", "relative_enthalpy_ev": 0.033}
{"isomer": "C(#C[C@H]1CSCC[C@H]2CCCN[C@@H]2C1)c1cccnc1", "relative_enthalpy_ev": 0.007}
{"isomer": "C(#C[C@H]1CSCC[C@@H]2CCCN[C@H]2C1)c1cccnc1", "relative_enthalpy_ev": 0.000}

C13H16O (±0.01 eV):

{"isomer": "CC(=O)C/C=C\\Cc1ccc(C)cc1", "relative_enthalpy_ev": 0.019}
{"isomer": "CC(=O)C/C=C/Cc1ccc(C)cc1", "relative_enthalpy_ev": 0.000}

C18H26N2S2 (±0.04 eV):

{"isomer": "CS[C@H]1CCC[C@H]2CCN(C#C[C@H]3CC[C@H]4N[C@H]5S[C@H]5[C@@H]34)[C@H]21", "relative_enthalpy_ev": 1.614}
{"isomer": "C[C@H](c1c(C(C)(C)C)ccc2scnc12)[C@]1(N(C)C)CCS1", "relative_enthalpy_ev": 0.000}

C14H20F3N3O2S (±0.04 eV):

{"isomer": "C[C@H]([C@H]1CN1)[C@@H](C[C@@H]1[C@H]2NCC[C@H]2S[C@H]1OC#N)OC(F)(F)F", "relative_enthalpy_ev": 1.357}
{"isomer": "FC(F)(F)C[C@H]1C[C@H]2OCC[C@H]2N1CNCCOc1cncs1", "relative_enthalpy_ev": 0.709}
{"isomer": "CC[C@]1(/C=C/c2nnc(CCO)o2)SC[C@H](CN)[C@H]1C(F)(F)F", "relative_enthalpy_ev": 0.185}
{"isomer": "C[C@H](c1cc(C(F)(F)F)[nH]n1)[C@H]1C[C@@H]2C[C@@](S)(OCO)C[C@@H]2N1", "relative_enthalpy_ev": 0.000}

C7H12N2O3 (±0.02 eV):

{"isomer": "CC(C)[C@H]1CC(=O)N([N+](=O)[O-])C1", "relative_enthalpy_ev": 2.970}
{"isomer": "CN(C)N1C[C@H](C(=O)O)CC1=O", "relative_enthalpy_ev": 0.326}
{"isomer": "CC(=O)NN1CC[C@H](O)CC1=O", "relative_enthalpy_ev": 0.000}

C5H7ClO4S (±0.009 eV):

{"isomer": "CS(=O)(=O)/C(O)=C\\C(=O)CCl", "relative_enthalpy_ev": 0.284}
{"isomer": "CS(=O)(=O)/C(O)=C/C(=O)CCl", "relative_enthalpy_ev": 0.000}